# Bond lengths and angles of O=C(O)[C@@H]1C[C@H](S)C[C@H]1CCO (computed, isolated molecules, atoms numbered as in the SMILES, hydrogens last)

{"bond": "O1=C2", "length_angstrom": 1.208}
{"bond": "C2-O3", "length_angstrom": 1.344}
{"bond": "C2-C4", "length_angstrom": 1.502}
{"bond": "C4-C5", "length_angstrom": 1.536}
{"bond": "C5-C6", "length_angstrom": 1.521}
{"bond": "C6-S7", "length_angstrom": 1.809}
{"bond": "C6-C8", "length_angstrom": 1.528}
{"bond": "C8-C9", "length_angstrom": 1.545}
{"bond": "C9-C10", "length_angstrom": 1.525}
{"bond": "C10-C11", "length_angstrom": 1.521}
{"bond": "C11-O12", "length_angstrom": 1.413}
{"bond": "C9-C4", "length_angstrom": 1.547}
{"bond": "O3-H13", "length_angstrom": 0.966}
{"bond": "C4-H14", "length_angstrom": 1.096}
{"bond": "C5-H15", "length_angstrom": 1.088}
{"bond": "C5-H16", "length_angstrom": 1.092}
{"bond": "C6-H17", "length_angstrom": 1.091}
{"bond": "S7-H18", "length_angstrom": 1.338}
{"bond": "C8-H19", "length_angstrom": 1.089}
{"bond": "C8-H20", "length_angstrom": 1.092}
{"bond": "C9-H21", "length_angstrom": 1.089}
{"bond": "C10-H22", "length_angstrom": 1.096}
{"bond": "C10-H23", "length_angstrom": 1.092}
{"bond": "C11-H24", "length_angstrom": 1.096}
{"bond": "C11-H25", "length_angstrom": 1.089}
{"bond": "O12-H26", "length_angstrom": 0.964}

{"angle": "O1-C2-O3", "value_degrees": 121.8}
{"angle": "O1-C2-C4", "value_degrees": 126.2}
{"angle": "O3-C2-C4", "value_degrees": 112.0}
{"angle": "C2-C4-C5", "value_degrees": 113.6}
{"angle": "C2-C4-C9", "value_degrees": 114.1}
{"angle": "C5-C4-C9", "value_degrees": 106.0}
{"angle": "C4-C5-C6", "value_degrees": 101.8}
{"angle": "C5-C6-S7", "value_degrees": 115.5}
{"angle": "C5-C6-C8", "value_degrees": 102.8}
{"angle": "S7-C6-C8", "value_degrees": 110.3}
{"angle": "C6-C8-C9", "value_degrees": 105.1}
{"angle": "C8-C9-C10", "value_degrees": 112.5}
{"angle": "C8-C9-C4", "value_degrees": 104.8}
{"angle": "C10-C9-C4", "value_degrees": 112.9}